Enthalpies of isomers (computed, isolated molecules, 298.15 K, from a machine-learned potential, ±0.013 eV)

C3H6FNSi:

isomer,enthalpy above the lowest of these (eV)
N#C[SiH2]CCF,0.000
N#CC[SiH2]CF,0.368
N#C[C@@H](F)C[SiH3],0.647
N#CC[C@@H](F)[SiH3],0.734

C9H12OS:

isomer,enthalpy above the lowest of these (eV)
CC/C=C/[C@@H](O)c1cccs1,0.000
CC/C=C\[C@@H](O)c1cccs1,0.072

C16H29NOSSi:

isomer,enthalpy above the lowest of these (eV)
CC(=O)[C@@H]1CC[C@@]23[C@@H](C1)C[C@]2(N(C)C)S[C@@H]3[Si](C)(C)C,0.000
CC(=O)[C@@H]1CC[C@@]23[C@@H](C1)C[C@@]2(N(C)C)S[C@H]3[Si](C)(C)C,2.442
CC(=O)[C@@H]1CC[C@@]23[C@@H](C1)C[C@@]2(N(C)C)S[C@@H]3[Si](C)(C)C,2.731